Conformers of CCN(C)c1ccc(S(=O)(=O)[C@@]2(F)C[C@@H]3CCCN[C@@H]3C2)c(N)c1, computed (gas phase, atoms numbered as in the SMILES, hydrogens last, ±0.1 kcal/mol):

| conformer | shape | energy above the lowest (kcal/mol) |
| --- | --- | --- |
| 1 | C1-C2-N3-C4 -81°; C2-N3-C5-C6 16°; C7-C8-S9-O10 -27°; C8-S9-C12-F13 -58°; C8-C22-N23-H48 -25°; C14 on C15 axial; C21 on C20 equatorial; hydrogen bond N23-H···O11 1.97 Å | 0.00 |
| 2 | C1-C2-N3-C4 83°; C2-N3-C5-C6 170°; C7-C8-S9-O10 18°; C8-S9-C12-F13 -56°; C8-C22-N23-H48 161°; C14 on C15 axial; C21 on C20 equatorial; hydrogen bond N23-H···O11 2.01 Å | 0.68 |
| 3 | C1-C2-N3-C4 82°; C2-N3-C5-C6 -12°; C7-C8-S9-O10 -17°; C8-S9-C12-F13 63°; C8-C22-N23-H48 -162°; C14 on C15 axial; C21 on C20 equatorial; hydrogen bond N23-H···O11 2.02 Å | 0.73 |
| 4 | C1-C2-N3-C4 82°; C2-N3-C5-C6 169°; C7-C8-S9-O10 28°; C8-S9-C12-F13 59°; C8-C22-N23-H48 25°; C14 on C15 equatorial; C21 on C20 axial; hydrogen bond N23-H···O11 1.97 Å | 1.86 |
| 5 | C1-C2-N3-C4 82°; C2-N3-C5-C6 -11°; C7-C8-S9-O10 -162°; C8-S9-C12-F13 -66°; C8-C22-N23-H48 -160°; C14 on C15 equatorial; C21 on C20 axial; hydrogen bond N23-H···O10 1.96 Å | 2.15 |